# Reaction enthalpies from bond strengths (calculated, isolated molecules, 298.15 K, bond dissociation enthalpies in kJ/mol, ±2 kJ/mol)

COC(=S)Cc1ccncc1 + chlorine (ClCl) → hydrogen chloride (Cl) + COC(=S)Cc1ccnc(Cl)c1; broken H-C in COC(=S)Cc1ccncc1 448.9, Cl-Cl in chlorine (ClCl) 242.0; formed H-Cl in hydrogen chloride (Cl) 431.1, C-Cl in COC(=S)Cc1ccnc(Cl)c1 388.9; ΔH 690.9 - 820.0 = -129.1 kJ/mol

COCC(=S)COC(F)(F)F + hydrogen ([H][H]) → COCC(C)=S + OC(F)(F)F; broken C-O in COCC(=S)COC(F)(F)F 319.1, H-H in hydrogen ([H][H]) 435.4; formed C-H in COCC(C)=S 346.1, O-H in OC(F)(F)F 500.1; ΔH 754.5 - 846.2 = -91.7 kJ/mol

COCCC(=S)Oc1ccccc1 + water (O) → OCC(=S)Oc1ccccc1 + dimethyl ether (COC); broken C-C in COCCC(=S)Oc1ccccc1 316.3, O-H in water (O) 496.4; formed C-O in OCC(=S)Oc1ccccc1 352.5, C-H in dimethyl ether (COC) 402.0; ΔH 812.7 - 754.5 = 58.2 kJ/mol